One bond to hydrogen stretched or pressed: calculated positions (Å) and forces (meV/Å, ±9); atoms in the order of the SMILES, hydrogens last

molecule           bond    relaxed length (Å)  length (Å)  force on H, away from its neighbour (meV/Å)  energy above the relaxed shape (meV)
N#C/C=C\OCCF       C3–H9   1.077               1.399       -4911                                        1065
CCC[C@@H](C#N)COC  C2–H13  1.093               1.005       3616                                         144

N#C/C=C\OCCF

atom  x (Å)   y (Å)   z (Å)   Fx (meV/Å)  Fy (meV/Å)  Fz (meV/Å)
N1    -3.707  -0.048  1.033   -29         18          -21
C2    -2.648  -0.479  1.221   176         -197        257
C3    -1.354  -1.015  1.476   455         -2194       3642
C4    -0.328  -0.840  0.633   181         -209        265
O5    -0.470  -0.174  -0.524  -110        18          -1
C6    0.722   0.065   -1.261  39          13          17
C7    1.467   1.264   -0.743  -19         14          -7
F8    2.014   0.972   0.497   4           -1          -3
H9    -1.155  -1.743  2.654   -695        2553        -4137
H10   0.654   -1.239  0.853   -6          8           -13
H11   0.408   0.249   -2.286  -6          -4          7
H12   1.364   -0.818  -1.238  -2          -3          -4
H13   0.797   2.113   -0.621  12          -12         -5
H14   2.281   1.523   -1.420  1           -1          4

CCC[C@@H](C#N)COC

atom  x (Å)   y (Å)   z (Å)   Fx (meV/Å)  Fy (meV/Å)  Fz (meV/Å)
C1    1.278   -1.647  -2.114  49          32          5
C2    0.252   -1.113  -1.125  3019        1377        668
C3    0.151   0.404   -1.192  87          57          -4
C4    -0.946  1.006   -0.303  4           -11         15
C5    -2.275  0.583   -0.754  -7          -7          -4
N6    -3.318  0.224   -1.104  5           -3          1
C7    -0.795  0.646   1.172   11          28          1
O8    0.482   1.064   1.582   -7          0           -7
C9    0.715   0.753   2.938   -38         -11         14
H10   1.364   -2.731  -2.049  -2          -5          -3
H11   2.262   -1.220  -1.922  17          -5          -13
H12   0.998   -1.394  -3.137  3           -4          15
H13   -0.647  -1.521  -1.314  -3230       -1467       -702
H14   0.532   -1.415  -0.114  74          18          19
H15   1.098   0.849   -0.887  -18         9           -9
H16   -0.038  0.712   -2.223  4           -9          21
H17   -0.905  2.093   -0.387  -3          12          -4
H18   -0.915  -0.433  1.315   -1          -21         3
H19   -1.573  1.148   1.758   0           -2          -2
H20   1.710   1.108   3.185   22          10          1
H21   0.664   -0.327  3.106   1           0           -3
H22   -0.017  1.243   3.586   12          1           -11